**(BeCl2)3 clusters (±0.5 kcal/mol), calculated**

| isomer | shape | neighbours per atom | relative energy (kcal/mol) |
| --- | --- | --- | --- |
| A | long | 2.2 | 0 |
| B | flattened | 2.0 | 13 |
| C | compact | 2.2 | 14 |
| D | long | 2.0 | 23 |
| E | flattened | 2.0 | 25 |
| F | long | 2.2 | 119 |

Isomer A (Å):
atom,x,y,z
Be,-1.555,1.436,0.793
Cl,0.281,-2.160,-0.264
Cl,1.723,-3.230,-3.189
Be,0.860,-2.010,-2.152
Cl,-2.322,0.037,-0.380
Cl,0.387,1.160,0.520
Cl,-2.411,2.654,1.837
Be,-0.351,-0.287,-0.684
Cl,0.251,-0.182,-2.610

Neighbours:
Be: 2 with 3 Cl, 1 with 4 Cl
Cl: 4 with 2 Be, 2 with 1 Be

Isomer B (Å):
atom,x,y,z
Be,-0.521,-0.544,-1.762
Be,-0.662,-0.797,1.612
Cl,2.873,2.541,0.387
Be,1.620,1.237,0.166
Cl,-1.496,-1.318,3.146
Cl,1.131,0.032,1.653
Cl,-0.880,-1.290,-3.385
Cl,-1.499,-1.115,-0.145
Cl,0.757,0.951,-1.585

Neighbours:
Be: 3 with 3 Cl
Cl: 3 with 1 Be, 3 with 2 Be

Isomer C (Å):
9
Be3Cl6
Be      1.545      0.510     -0.235
Be     -1.582     -0.217      1.104
Cl      3.086      1.497     -0.080
Cl     -2.988     -0.126      2.259
Cl      0.070      0.817      1.240
Be      0.032     -1.060     -1.163
Cl      0.381      0.594     -2.050
Cl      1.638     -1.648     -0.318
Cl     -1.717     -1.502     -0.472

Neighbours:
Be: 2 with 3 Cl, 1 with 4 Cl
Cl: 4 with 2 Be, 2 with 1 Be